Computed bond strengths (gas phase, 298.15 K, some bonds left out, ±0.02 eV):

**CN(C)C1CCC(=O)C(CO)C1**

| bond | radicals formed | bond dissociation enthalpy (eV) |
| --- | --- | --- |
| O-H | CN(C)C1CCC(=O)C(C[O])C1 + hydrogen atom ([H]) | 4.629 |
| C-H | CN(C)C1[CH]CC(=O)C(CO)C1 + hydrogen atom ([H]) | 4.271 |
| C-H | CN(C)C1[CH]C(CO)C(=O)CC1 + hydrogen atom ([H]) | 4.266 |
| C-O | [CH2]C1CC(N(C)C)CCC1=O + hydroxyl radical ([OH]) | 4.196 |
| C-H | CN(C)C1CCC(=O)C([CH]O)C1 + hydrogen atom ([H]) | 4.164 |
| C-H | CN(C)[C]1CCC(=O)C(CO)C1 + hydrogen atom ([H]) | 4.029 |
| C-H | [CH2]N(C)C1CCC(=O)C(CO)C1 + hydrogen atom ([H]) | 4.009 |
| C-H | CN(C)C1C[CH]C(=O)C(CO)C1 + hydrogen atom ([H]) | 3.998 |
| C-H | CN(C)C1CCC(=O)[C](CO)C1 + hydrogen atom ([H]) | 3.944 |
| C-C | CN(C)C1C[CH]C(=O)CC1 + [CH2]O | 3.533 |
| C-N | C[N]C + O=C1CC[CH]CC1CO | 3.405 |
| C-N | methyl radical ([CH3]) + C[N]C1CCC(=O)C(CO)C1 | 3.365 |

**CN(C)C1CCC(=O)C(Cl)C1**

| bond | radicals formed | bond dissociation enthalpy (eV) |
| --- | --- | --- |
| C-H | CN(C)C1[CH]CC(=O)C(Cl)C1 + hydrogen atom ([H]) | 4.279 |
| C-H | CN(C)C1[CH]C(Cl)C(=O)CC1 + hydrogen atom ([H]) | 4.245 |
| C-H | [CH2]N(C)C1CCC(=O)C(Cl)C1 + hydrogen atom ([H]) | 4.037 |
| C-H | CN(C)[C]1CCC(=O)C(Cl)C1 + hydrogen atom ([H]) | 4.013 |
| C-H | CN(C)C1C[CH]C(=O)C(Cl)C1 + hydrogen atom ([H]) | 3.986 |
| C-H | CN(C)C1CCC(=O)[C](Cl)C1 + hydrogen atom ([H]) | 3.799 |
| C-N | C[N]C + O=C1CC[CH]CC1Cl | 3.386 |
| C-N | methyl radical ([CH3]) + C[N]C1CCC(=O)C(Cl)C1 | 3.346 |
| C-Cl | CN(C)C1C[CH]C(=O)CC1 + chlorine atom ([Cl]) | 3.260 |

**CN(C)C1CCC(=O)C(F)C1**

| bond | radicals formed | bond dissociation enthalpy (eV) |
| --- | --- | --- |
| C-F | CN(C)C1C[CH]C(=O)CC1 + fluorine atom ([F]) | 4.494 |
| C-H | CN(C)C1[CH]C(F)C(=O)CC1 + hydrogen atom ([H]) | 4.313 |
| C-H | CN(C)C1[CH]CC(=O)C(F)C1 + hydrogen atom ([H]) | 4.280 |
| C-H | CN(C)[C]1CCC(=O)C(F)C1 + hydrogen atom ([H]) | 4.021 |
| C-H | CN(C)C1C[CH]C(=O)C(F)C1 + hydrogen atom ([H]) | 4.012 |
| C-H | [CH2]N(C)C1CCC(=O)C(F)C1 + hydrogen atom ([H]) | 3.994 |
| C-H | CN(C)C1CCC(=O)[C](F)C1 + hydrogen atom ([H]) | 3.851 |
| C-N | C[N]C + O=C1CC[CH]CC1F | 3.399 |

**CN(C)C1CCC(=O)C(N(C)C)C1**

| bond | radicals formed | bond dissociation enthalpy (eV) |
| --- | --- | --- |
| C-H | CN(C)C1[CH]CC(=O)C(N(C)C)C1 + hydrogen atom ([H]) | 4.271 |
| C-H | CN(C)C1[CH]C(N(C)C)C(=O)CC1 + hydrogen atom ([H]) | 4.216 |
| C-H | CN(C)[C]1CCC(=O)C(N(C)C)C1 + hydrogen atom ([H]) | 4.021 |
| C-H | CN(C)C1C[CH]C(=O)C(N(C)C)C1 + hydrogen atom ([H]) | 4.020 |
| C-H | [CH2]N(C)C1CC(N(C)C)CCC1=O + hydrogen atom ([H]) | 4.006 |
| C-H | [CH2]N(C)C1CCC(=O)C(N(C)C)C1 + hydrogen atom ([H]) | 3.959 |
| C-H | CN(C)[C]1CC(N(C)C)CCC1=O + hydrogen atom ([H]) | 3.447 |
| C-N | C[N]C + CN(C)C1C[CH]CCC1=O | 3.387 |
| C-N | C[N]C1CC(N(C)C)CCC1=O + methyl radical ([CH3]) | 3.365 |
| C-N | methyl radical ([CH3]) + C[N]C1CCC(=O)C(N(C)C)C1 | 3.331 |
| C-N | CN(C)C1C[CH]C(=O)CC1 + C[N]C | 3.044 |

**CN(C)C1CCC(=O)C(S)C1**

| bond | radicals formed | bond dissociation enthalpy (eV) |
| --- | --- | --- |
| C-H | CN(C)C1[CH]CC(=O)C(S)C1 + hydrogen atom ([H]) | 4.236 |
| C-H | CN(C)C1[CH]C(S)C(=O)CC1 + hydrogen atom ([H]) | 4.189 |
| C-H | [CH2]N(C)C1CCC(=O)C(S)C1 + hydrogen atom ([H]) | 3.982 |
| C-H | CN(C)[C]1CCC(=O)C(S)C1 + hydrogen atom ([H]) | 3.979 |
| C-H | CN(C)C1C[CH]C(=O)C(S)C1 + hydrogen atom ([H]) | 3.966 |
| S-H | CN(C)C1CCC(=O)C([S])C1 + hydrogen atom ([H]) | 3.809 |
| C-H | CN(C)C1CCC(=O)[C](S)C1 + hydrogen atom ([H]) | 3.449 |
| C-N | C[N]C + O=C1CC[CH]CC1S | 3.369 |
| C-N | methyl radical ([CH3]) + C[N]C1CCC(=O)C(S)C1 | 3.345 |
| C-S | CN(C)C1C[CH]C(=O)CC1 + sulfanyl radical ([SH]) | 2.866 |

**CN(C)C1CCC(=O)C([N+](=O)[O-])C1**

| bond | radicals formed | bond dissociation enthalpy (eV) |
| --- | --- | --- |
| C-H | CN(C)C1[CH]C([N+](=O)[O-])C(=O)CC1 + hydrogen atom ([H]) | 4.309 |
| C-H | CN(C)C1[CH]CC(=O)C([N+](=O)[O-])C1 + hydrogen atom ([H]) | 4.290 |
| C-H | CN(C)C1CCC(=O)[C]([N+](=O)[O-])C1 + hydrogen atom ([H]) | 4.104 |
| C-H | [CH2]N(C)C1CCC(=O)C([N+](=O)[O-])C1 + hydrogen atom ([H]) | 4.051 |
| C-H | CN(C)[C]1CCC(=O)C([N+](=O)[O-])C1 + hydrogen atom ([H]) | 4.023 |
| C-H | CN(C)C1C[CH]C(=O)C([N+](=O)[O-])C1 + hydrogen atom ([H]) | 3.997 |
| C-N | C[N]C + O=C1CC[CH]CC1[N+](=O)[O-] | 3.435 |
| C-N | methyl radical ([CH3]) + C[N]C1CCC(=O)C([N+](=O)[O-])C1 | 3.387 |
| C-N | CN(C)C1C[CH]C(=O)CC1 + O=[N+][O-] | 2.242 |

**CN(C)C1CCC(=O)CC1**

| bond | radicals formed | bond dissociation enthalpy (eV) |
| --- | --- | --- |
| C-H | CN(C)C1[CH]CC(=O)CC1 + hydrogen atom ([H]) | 4.251 |
| C-H | CN(C)[C]1CCC(=O)CC1 + hydrogen atom ([H]) | 3.988 |
| C-H | [CH2]N(C)C1CCC(=O)CC1 + hydrogen atom ([H]) | 3.963 |
| C-H | CN(C)C1C[CH]C(=O)CC1 + hydrogen atom ([H]) | 3.958 |
| C-N | C[N]C + O=C1CC[CH]CC1 | 3.358 |
| C-N | methyl radical ([CH3]) + C[N]C1CCC(=O)CC1 | 3.322 |

**COC(=O)C1CC(C(=O)O)CCC1=O**

| bond | radicals formed | bond dissociation enthalpy (eV) |
| --- | --- | --- |
| C-O | COC(=O)C1CC([C]=O)CCC1=O + hydroxyl radical ([OH]) | 4.765 |
| O-H | COC(=O)C1CC(C([O])=O)CCC1=O + hydrogen atom ([H]) | 4.749 |
| C-O | methoxy radical (C[O]) + O=[C]C1CC(C(=O)O)CCC1=O | 4.412 |
| C-H | [CH2]OC(=O)C1CC(C(=O)O)CCC1=O + hydrogen atom ([H]) | 4.331 |
| C-H | COC(=O)C1[CH]C(C(=O)O)CCC1=O + hydrogen atom ([H]) | 4.320 |
| C-H | COC(=O)C1CC(C(=O)O)[CH]CC1=O + hydrogen atom ([H]) | 4.306 |
| C-H | COC(=O)[C]1CC(C(=O)O)CCC1=O + hydrogen atom ([H]) | 4.010 |
| C-H | COC(=O)C1CC(C(=O)O)C[CH]C1=O + hydrogen atom ([H]) | 3.994 |
| C-H | COC(=O)C1C[C](C(=O)O)CCC1=O + hydrogen atom ([H]) | 3.972 |
| C-C | COC(=O)C1C[CH]CCC1=O + O=[C]O | 3.964 |
| C-O | methyl radical ([CH3]) + [O]C(=O)C1CC(C(=O)O)CCC1=O | 3.874 |
| C-C | CO[C]=O + O=C1[CH]CC(C(=O)O)CC1 | 3.614 |